# Reaction enthalpies from bond strengths (computed, gas phase, 298.15 K, bond dissociation enthalpies in kcal/mol, from a machine-learned potential, ±0.6 kcal/mol)

CSC(CCC(N)=O)CC(N)=O + methane (C) → CCCC(N)=O + CSCCC(N)=O: ΔH 8.1 kcal/mol
  broken: C-C in CSC(CCC(N)=O)CC(N)=O 85.2, C-H in methane (C) 104.7
  formed: C-C in CCCC(N)=O 89.8, C-H in CSCCC(N)=O 92.0

COC(=O)c1cccc(C(=O)OCBr)c1 + methane (C) → COCBr + COC(=O)c1cccc(C=O)c1: ΔH 26.0 kcal/mol
  broken: O-C in COC(=O)c1cccc(C(=O)OCBr)c1 96.9, C-H in methane (C) 104.7
  formed: O-C in COCBr 84.4, C-H in COC(=O)c1cccc(C=O)c1 91.2